## Computed isomers (gas phase, 298.15 K)

### C2H3NO2S (±0.3 kcal/mol)

| isomer | relative enthalpy (kcal/mol) |
| --- | --- |
| C[S@](=O)C#[N+][O-] | 100.4 |
| O=[N+]([O-])CC=S | 94.6 |
| O=[N+]([O-])[C@H]1CS1 | 92.8 |
| CC(=S)[N+](=O)[O-] | 92.8 |
| O=[N+]([O-])/C=C\S | 90.0 |
| NC(=O)C(=O)S | 0.0 |

### C5H6N2O3 (±0.2 kcal/mol)

| isomer | relative enthalpy (kcal/mol) |
| --- | --- |
| N#C/C=N/OC(=O)CCO | 0.6 |
| N#C/C=N\OC(=O)CCO | 0.0 |

### C6H12BNO3 (±0.5 kcal/mol)

| isomer | relative enthalpy (kcal/mol) |
| --- | --- |
| CN(/C=C/[C@H]1CO1)CB(O)O | 53.1 |
| CN(/C=C/B(O)O)C[C@H]1CO1 | 48.1 |
| C=C[C@H](N/C=C\CO)B(O)O | 39.1 |
| C=C[C@H](CO)N/C=C\B(O)O | 29.7 |
| CC(=O)CN(C)/C=C/B(O)O | 19.8 |
| C=CCCNC(=O)CB(O)O | 0.0 |

### C14H9NO2S (±0.8 kcal/mol)

| isomer | relative enthalpy (kcal/mol) |
| --- | --- |
| N#Cc1ccc(C(=O)CC(=O)c2cccs2)cc1 | 17.6 |
| O=C(Oc1ccccc1)c1ccc2csnc2c1 | 7.7 |
| O=C(Oc1cccc2cnccc12)c1ccsc1 | 5.9 |
| O=C(Oc1cscn1)c1ccc2ccccc2c1 | 0.0 |

### C4H10N2O2S2 (±0.5 kcal/mol)

| isomer | relative enthalpy (kcal/mol) |
| --- | --- |
| CN(C)CSSC[N+](=O)[O-] | 75.1 |
| COCNC(=S)N[S@](C)=O | 28.1 |
| C[S@](=O)NC(=S)NCCO | 20.4 |
| NS(=O)(=O)[C@H]1CCSCN1 | 6.9 |
| N[C@]1(S(N)(=O)=O)CCCS1 | 0.0 |

### C10H11Cl (±0.2 kcal/mol)

| isomer | relative enthalpy (kcal/mol) |
| --- | --- |
| C/C(=C\Cl)Cc1ccccc1 | 0.1 |
| C/C(=C/Cl)Cc1ccccc1 | 0.0 |

### C9H12O2S (±0.2 kcal/mol)

| isomer | relative enthalpy (kcal/mol) |
| --- | --- |
| OCC/C=C\[C@H](O)c1cccs1 | 0.4 |
| OCC/C=C/[C@H](O)c1cccs1 | 0.0 |

### C4H7NO2 (±0.17 kcal/mol)

| isomer | relative enthalpy (kcal/mol) |
| --- | --- |
| C[N@]1C[C@@H]1C(=O)O | 2.3 |
| C[N@]1C[C@H]1C(=O)O | 0.0 |